Relaxed molecules, calculated positions (Å). Atoms in the order of the SMILES, hydrogens last

16
C4H6F4OS
C -0.324 -0.615 -2.210
S 0.834 -1.563 -1.206
C 1.567 -0.265 -0.200
C 0.755 0.094 1.018
F 1.487 0.941 1.808
O -0.401 0.778 0.598
C -1.469 0.704 1.423
F -1.931 -0.543 1.525
F -2.420 1.462 0.914
F -1.196 1.121 2.654
H 0.192 0.211 -2.695
H -0.692 -1.297 -2.972
H -1.157 -0.242 -1.623
H 1.739 0.633 -0.794
H 2.529 -0.639 0.145
H 0.487 -0.776 1.615

Bonds of each atom but hydrogen, with their lengths:
C1: S2 1.802, H11 1.088, H12 1.087, H13 1.085
S2: C1 1.802, C3 1.798
C3: S2 1.798, C4 1.507, H14 1.090, H15 1.088
C4: C3 1.507, F5 1.370, O6 1.407, H16 1.089
F5: C4 1.370
O6: C4 1.407, C7 1.352
C7: O6 1.352, F8 1.334, F9 1.318, F10 1.328
F8: C7 1.334
F9: C7 1.318
F10: C7 1.328

SMILES: CSC[C@@H](F)OC(F)(F)F


20
C5H9F3O2S
C -0.111 0.867 2.705
O -0.238 0.567 1.333
C -1.519 0.895 0.848
C -1.588 0.570 -0.627
S -1.495 -1.194 -1.014
C 0.266 -1.440 -0.971
O 0.860 -0.800 -2.122
C 2.199 -0.773 -2.107
F 2.692 -0.084 -1.073
F 2.735 -1.999 -2.037
F 2.617 -0.200 -3.222
H 0.900 0.604 3.002
H -0.825 0.293 3.301
H -0.275 1.932 2.890
H -1.709 1.967 0.991
H -2.287 0.336 1.396
H -2.545 0.903 -1.026
H -0.800 1.086 -1.175
H 0.437 -2.513 -1.027
H 0.686 -1.019 -0.064

Bonds of each atom but hydrogen, with their lengths:
C1: O2 1.410, H12 1.086, H13 1.093, H14 1.093
O2: C1 1.410, C3 1.408
C3: O2 1.408, C4 1.512, H15 1.098, H16 1.097
C4: C3 1.512, S5 1.808, H17 1.089, H18 1.090
S5: C4 1.808, C6 1.779
C6: S5 1.779, O7 1.445, H19 1.088, H20 1.085
O7: C6 1.445, C8 1.339
C8: O7 1.339, F9 1.337, F10 1.340, F11 1.321
F9: C8 1.337
F10: C8 1.340
F11: C8 1.321

SMILES: COCCSCOC(F)(F)F